## Conformers of O=C(OCO)O[C@H]1C[C@H](Oc2ccccc2)O[C@H](F)S1 (calculated, isolated molecules, atoms numbered as in the SMILES, hydrogens last, ±0.4 kJ/mol)

| conformer | shape | relative energy (kJ/mol) |
| --- | --- | --- |
| 1 | O1-C2-O3-C4 2°; C2-O3-C4-O5 -67°; O3-C4-O5-H23 75°; O1-C2-O6-C7 -1°; C2-O6-C7-C8 150°; O6 on C7 equatorial; O10 on C9 axial; F19 on C18 axial; hydrogen bond O5-H···O1 2.23 Å | 0.0 |
| 2 | O1-C2-O3-C4 1°; C2-O3-C4-O5 -67°; O3-C4-O5-H23 75°; O1-C2-O6-C7 0°; C2-O6-C7-C8 83°; hydrogen bond O5-H···O1 2.24 Å | 24.3 |
| 3 | O1-C2-O3-C4 -1°; C2-O3-C4-O5 67°; O3-C4-O5-H23 -75°; O1-C2-O6-C7 -2°; C2-O6-C7-C8 84°; hydrogen bond O5-H···O1 2.24 Å | 24.7 |
| 4 | O1-C2-O3-C4 180°; C2-O3-C4-O5 72°; O3-C4-O5-H23 -76°; O1-C2-O6-C7 -2°; C2-O6-C7-C8 -56°; O6 on C7 equatorial; O10 on C9 axial; F19 on C18 axial | 29.3 |
| 5 | O1-C2-O3-C4 176°; C2-O3-C4-O5 178°; O3-C4-O5-H23 67°; O1-C2-O6-C7 -1°; C2-O6-C7-C8 85°; O6 on C7 axial; O10 on C9 equatorial; F19 on C18 equatorial | 32.2 |